**Torsional energies of [SiH3]OCBr (computed, gas phase, the rest relaxed at each angle, atoms numbered as in the SMILES, hydrogens last, ±0.1 kcal/mol)**

Si1-O2-C3-Br4 angle (degrees)  relative energy (kcal/mol)
-165                           2.8
-150                           2.6
-135                           2.3
-120                           2.0
-105                           1.4
-90                            0.6
-75                            0.1
-60                            0.0
-45                            0.4
-30                            0.9
-15                            1.3
0                              1.4
15                             1.3
30                             0.9
45                             0.4
60                             0.0
75                             0.1
90                             0.6
105                            1.4
120                            2.0
135                            2.3
150                            2.6
165                            2.8
180                            2.8